**Computed electron affinities of radicals (gas phase, 298.15 K, machine-learned potential, ±0.02 eV)**

radical	anion	electron affinity (eV)
C1=NC2=C([N]1)SCCC2	c1nc2c([n-]1)SCCC2	2.328